# Computed conformers of CC(=O)[C@H]1CCc2n[nH]c(OC(=O)[C@H](O)n3ccnn3)c21 (gas phase, atoms numbered as in the SMILES, hydrogens last, ±0.004 eV)

| conformer | shape | relative energy (eV) |
| --- | --- | --- |
| 1 | C1-C2-C4-C5 53°; N9-C10-O11-C12 -145°; C10-O11-C12-O13 14°; O11-C12-C14-O15 92°; C12-C14-O15-H32 -15°; hydrogen bond O15-H···O3 1.88 Å | 0.000 |
| 2 | C1-C2-C4-C5 74°; N9-C10-O11-C12 -146°; C10-O11-C12-O13 13°; O11-C12-C14-O15 -145°; C12-C14-O15-H32 -52° | 0.028 |
| 3 | C1-C2-C4-C5 -58°; N9-C10-O11-C12 -152°; C10-O11-C12-O13 10°; O11-C12-C14-O15 -168°; C12-C14-O15-H32 -20°; hydrogen bond O15-H···O13 2.13 Å | 0.030 |
| 4 | C1-C2-C4-C5 -179°; N9-C10-O11-C12 -14°; C10-O11-C12-O13 3°; O11-C12-C14-O15 178°; C12-C14-O15-H32 -1°; hydrogen bond N9-H···O13 2.17 Å; hydrogen bond O15-H···O13 2.06 Å | 0.051 |
| 5 | C1-C2-C4-C5 64°; N9-C10-O11-C12 2°; C10-O11-C12-O13 1°; O11-C12-C14-O15 -171°; C12-C14-O15-H32 -26°; hydrogen bond N9-H···O13 2.12 Å; hydrogen bond O15-H···O13 2.17 Å | 0.052 |